Computed reaction energies (isolated molecules, 298.15 K, ±4 kJ/mol):

| reaction | type | ΔH (kJ/mol) |
| --- | --- | --- |
| CN(C)CNS(=O)(=O)c1cccc(S)c1 + ClCl → CN(C)CNS(=O)(=O)c1cc(S)ccc1Cl + Cl | chlorination of the aromatic ring | -114 |
| CN(C)CNS(=O)(=O)c1cccc(S)c1 + ClCl → CN(CCl)CNS(=O)(=O)c1cccc(S)c1 + Cl | chlorination of a saturated carbon | -146 |
| CN(C)CNS(=O)(=O)c1cccc(S)c1 + ClCl → CN(C)CNS(=O)(=O)c1cc(S)cc(Cl)c1 + Cl | chlorination of the aromatic ring | -118 |
| CN(C)CNS(=O)(=O)c1cccc(S)c1 + O[N+](=O)[O-] → CN(C)CNS(=O)(=O)c1ccc([N+](=O)[O-])c(S)c1 + O | nitration of the aromatic ring with nitric acid | -109 |
| CN(C)CNS(=O)(=O)c1cccc([N+](=O)[O-])c1 + 3 [H][H] → CN(C)CNS(=O)(=O)c1cccc(N)c1 + 2 O | reduction of the nitro group with hydrogen | -465 |
| CN(C)CNS(=O)(=O)c1cccc([N+](=O)[O-])c1 + O[N+](=O)[O-] → CN(C)CNS(=O)(=O)c1ccc([N+](=O)[O-])c([N+](=O)[O-])c1 + O | nitration of the aromatic ring with nitric acid | -75 |
| CN(C)CNS(=O)(=O)c1cccc([N+](=O)[O-])c1 + ClCl → CN(C)CNS(=O)(=O)c1cc(Cl)cc([N+](=O)[O-])c1 + Cl | chlorination of the aromatic ring | -115 |
| CN(C)CNS(=O)(=O)c1cccc([N+](=O)[O-])c1 + O[N+](=O)[O-] → CN(C)CNS(=O)(=O)c1cccc([N+](=O)[O-])c1[N+](=O)[O-] + O | nitration of the aromatic ring with nitric acid | -62 |
| CN(C)c1cccc(S(=O)(=O)NCBr)c1 + ClCl → CN(C)c1cccc(S(=O)(=O)NC(Cl)Br)c1 + Cl | chlorination of a saturated carbon | -103 |
| CN(C)c1cccc(S(=O)(=O)NCBr)c1 + ClCl → CN(C)c1cc(S(=O)(=O)NCBr)ccc1Cl + Cl | chlorination of the aromatic ring | -97 |
| CN(C)c1cccc(S(=O)(=O)NCBr)c1 + ClCl → CN(CCl)c1cccc(S(=O)(=O)NCBr)c1 + Cl | chlorination of a saturated carbon | -138 |
| CN(C)c1cccc(S(=O)(=O)NCBr)c1 + N → CN(C)c1cccc(S(=O)(=O)NCN)c1 + Br | exchange of bromine for amino | 7 |
| CN(C)c1cccc(S(=O)(=O)NCC(=O)O)c1 + C → CCNS(=O)(=O)c1cccc(N(C)C)c1 + O=CO | exchange of groups with methane | 35 |
| CN(C)c1cccc(S(=O)(=O)NCC(=O)O)c1 → CNS(=O)(=O)c1cccc(N(C)C)c1 + O=C=O | loss of carbon dioxide | -26 |
| CN(C)c1cccc(S(=O)(=O)NCC(=O)O)c1 + C → CC(=O)O + CNS(=O)(=O)c1cccc(N(C)C)c1 | exchange of groups with methane | 12 |
| CN(C)c1cccc(S(=O)(=O)NCC(=O)O)c1 + CN → CNC(=O)CNS(=O)(=O)c1cccc(N(C)C)c1 + O | condensation of the acid with methylamine | -39 |